Molecules relaxed and distorted: calculated positions (Å); atoms in the order of the SMILES, hydrogens last

# CC(=O)CC[C@@H](C=O)c1ccc(F)cc1

9.0 kcal/mol higher:
Positions:
C1 -1.927 3.980 0.520
C2 -1.548 2.531 0.353
O3 -2.107 1.834 -0.487
C4 -0.539 1.981 1.286
C5 -0.245 0.509 1.113
C6 0.474 0.186 -0.213
C7 1.908 0.703 -0.276
O8 2.515 1.171 0.683
C9 0.553 -1.272 -0.512
C10 -0.298 -1.848 -1.471
C11 -0.257 -3.203 -1.730
C12 0.559 -4.005 -0.996
F13 0.615 -5.360 -1.248
C14 1.396 -3.467 0.044
C15 1.390 -2.101 0.236
H16 -2.570 4.308 -0.308
H17 -1.006 4.563 0.535
H18 -2.421 4.126 1.475
H19 -0.858 2.159 2.263
H20 0.419 2.597 1.177
H21 -1.132 -0.058 1.097
H22 0.403 0.132 1.922
H23 -0.027 0.679 -1.030
H24 2.431 0.600 -1.230
H25 -0.943 -1.230 -2.049
H26 -0.895 -3.701 -2.497
H27 2.042 -4.154 0.578
H28 1.983 -1.734 1.029

Relaxed:
Positions:
C1 -1.906 3.987 0.511
C2 -1.555 2.531 0.339
O3 -2.096 1.842 -0.500
C4 -0.508 1.981 1.282
C5 -0.215 0.502 1.086
C6 0.497 0.192 -0.229
C7 1.913 0.718 -0.266
O8 2.490 1.212 0.674
C9 0.540 -1.293 -0.516
C10 -0.278 -1.851 -1.497
C11 -0.268 -3.220 -1.744
C12 0.575 -4.017 -0.994
F13 0.594 -5.339 -1.227
C14 1.402 -3.502 -0.012
C15 1.378 -2.132 0.220
H16 -2.568 4.305 -0.288
H17 -1.004 4.599 0.521
H18 -2.401 4.128 1.472
H19 -0.861 2.170 2.300
H20 0.400 2.579 1.178
H21 -1.150 -0.057 1.104
H22 0.402 0.146 1.912
H23 -0.039 0.668 -1.054
H24 2.425 0.599 -1.238
H25 -0.936 -1.210 -2.069
H26 -0.898 -3.665 -2.499
H27 2.046 -4.163 0.549
H28 2.020 -1.713 0.985

# CP(C)c1cc(CO)no1

31.6 kcal/mol higher:
Positions:
C1 -0.370 2.353 1.684
P2 0.317 0.611 2.012
C3 2.171 1.056 1.851
C4 0.026 -0.069 0.309
C5 -0.470 -1.236 -0.008
C6 -0.431 -1.238 -1.444
C7 -0.813 -2.223 -2.489
O8 -2.266 -2.505 -2.404
N9 0.205 -0.106 -1.907
O10 0.518 0.586 -0.750
H11 -1.456 2.205 1.659
H12 -0.109 2.803 0.875
H13 -0.185 2.933 2.588
H14 2.259 1.575 0.955
H15 2.389 1.647 2.815
H16 2.658 0.182 1.907
H17 -0.897 -2.001 0.547
H18 -0.339 -3.152 -2.204
H19 -0.543 -1.958 -3.507
H20 -2.703 -1.583 -2.616

Relaxed:
Positions:
C1 -0.400 2.316 1.723
P2 0.313 0.647 2.014
C3 2.097 1.061 1.877
C4 0.065 -0.057 0.356
C5 -0.493 -1.230 -0.041
C6 -0.383 -1.209 -1.459
C7 -0.842 -2.230 -2.448
O8 -2.237 -2.461 -2.362
N9 0.188 -0.109 -1.879
O10 0.482 0.629 -0.737
H11 -1.482 2.242 1.642
H12 0.001 2.779 0.824
H13 -0.165 2.940 2.585
H14 2.315 1.647 0.986
H15 2.385 1.629 2.762
H16 2.683 0.143 1.859
H17 -0.924 -1.993 0.581
H18 -0.372 -3.188 -2.237
H19 -0.541 -1.911 -3.447
H20 -2.688 -1.647 -2.597